Calculated bonds broken and formed (gas phase, 298.15 K, bond dissociation enthalpies in kJ/mol, from a machine-learned potential, ±2 kJ/mol):

CCN=CCCN + chlorine (ClCl) → hydrogen chloride (Cl) + CCN=CCC(N)Cl: ΔH -146 kJ/mol
  broken: H-C in CCN=CCCN 386, Cl-Cl in chlorine (ClCl) 242
  formed: H-Cl in hydrogen chloride (Cl) 431, C-Cl in CCN=CCC(N)Cl 343

COCC(N)CN + hydrogen peroxide (OO) → hydroxylamine (NO) + COCC(N)CO: ΔH -98 kJ/mol
  broken: N-C in COCC(N)CN 362, O-O in hydrogen peroxide (OO) 210
  formed: N-O in hydroxylamine (NO) 266, C-O in COCC(N)CO 404